Reaction enthalpies from bond strengths, computed (gas phase, 298.15 K, bond dissociation enthalpies in kJ/mol, from a machine-learned potential, ±2 kJ/mol):

CSC=CCC(=O)O + hydrogen peroxide, OO → water, O + CSC=CC(O)C(=O)O
Broken: H-C in CSC=CCC(=O)O 327.5, O-O in hydrogen peroxide, OO 209.5
Formed: H-O in water, O 496.4, C-O in CSC=CC(O)C(=O)O 305.0
ΔH = 537.0 - 801.4 = -264.4 kJ/mol

C=COC(N)C=C + chlorine, ClCl → vinyl chloride, C=CCl + C=COC(N)Cl
Broken: C-C in C=COC(N)C=C 410.4, Cl-Cl in chlorine, ClCl 242.0
Formed: C-Cl in vinyl chloride, C=CCl 396.0, C-Cl in C=COC(N)Cl 348.3
ΔH = 652.4 - 744.3 = -91.9 kJ/mol